**Calculated electron affinities of radicals (gas phase, 298.15 K, from a machine-learned potential, ±1.9 kJ/mol)**

radical,anion,electron affinity (kJ/mol)
O=[N+]([O-])C1=NC=N[N]1,O=[N+]([O-])c1ncn[n-]1,438